**Heats of reaction, calculated (gas phase, 298.15 K, from a machine-learned potential, ±1 kcal/mol)**

| reaction | type | ΔH (kcal/mol) |
| --- | --- | --- |
| C=CC(Nc1cncc(N(O)C=O)c1)c1ncno1 + O ⇌ C=CC(Nc1cncc(NO)c1)c1ncno1 + O=CO | hydrolysis of the C(=O)-N bond | 1.9 |